**Geometry of O=C(O)[C@@H](F)Cc1ccc([N+](=O)[O-])cc1, C9H8FNO4, calculated (isolated molecules, Å, at the energy minimum)**

23
C9H8FNO4
O -2.685 -1.424 1.401
C -2.633 -0.778 0.394
O -3.043 0.489 0.323
C -2.076 -1.376 -0.891
F -2.143 -0.427 -1.911
C -0.638 -1.834 -0.713
C 0.272 -0.722 -0.268
C 0.518 -0.513 1.090
C 1.329 0.531 1.512
C 1.884 1.364 0.554
N 2.744 2.472 0.990
O 3.184 3.219 0.128
O 2.966 2.579 2.187
C 1.659 1.188 -0.802
C 0.849 0.137 -1.206
H -2.896 0.812 -0.574
H -2.714 -2.209 -1.182
H -0.648 -2.635 0.025
H -0.302 -2.251 -1.662
H 0.064 -1.168 1.821
H 1.531 0.707 2.556
H 2.115 1.860 -1.512
H 0.664 -0.020 -2.259

Rotational constants (GHz): 1.267, 0.318, 0.297